Conformers (computed, gas phase, atoms numbered as in the SMILES, hydrogens last, ±0.1 kcal/mol):

**C=CCC(=O)CC(=O)P(C)C**

conformer,shape,ΔE (kcal/mol)
1,C1-C2-C3-C4 -115°; C2-C3-C4-O5 -72°; C3-C4-C6-C7 -52°; C4-C6-C7-O8 86°; C6-C7-P9-C10 53°,0.00
2,C1-C2-C3-C4 112°; C2-C3-C4-O5 101°; C3-C4-C6-C7 -76°; C4-C6-C7-O8 76°; C6-C7-P9-C10 162°,0.43
3,C1-C2-C3-C4 -129°; C2-C3-C4-O5 -11°; C3-C4-C6-C7 -78°; C4-C6-C7-O8 75°; C6-C7-P9-C10 59°,0.56
4,C1-C2-C3-C4 -127°; C2-C3-C4-O5 3°; C3-C4-C6-C7 81°; C4-C6-C7-O8 -73°; C6-C7-P9-C10 -60°,0.88
5,C1-C2-C3-C4 111°; C2-C3-C4-O5 102°; C3-C4-C6-C7 -72°; C4-C6-C7-O8 122°; C6-C7-P9-C10 -48°,1.16

**N[C@H](CS)CBr**

conformer,shape,ΔE (kcal/mol)
1,H7-N1-C2-C3 63°; N1-C2-C3-S4 -64°; C2-C3-S4-H12 -81°; N1-C2-C5-Br6 -178°,0.00
2,H7-N1-C2-C3 71°; N1-C2-C3-S4 177°; C2-C3-S4-H12 80°; N1-C2-C5-Br6 65°,0.47
3,H7-N1-C2-C3 66°; N1-C2-C3-S4 59°; C2-C3-S4-H12 66°; N1-C2-C5-Br6 65°,0.60
4,H7-N1-C2-C3 -173°; N1-C2-C3-S4 -60°; C2-C3-S4-H12 78°; N1-C2-C5-Br6 -61°,0.68
5,H7-N1-C2-C3 -67°; N1-C2-C3-S4 174°; C2-C3-S4-H12 -65°; N1-C2-C5-Br6 -68°,0.99

**Sc1cc(C2CC2)no1**

conformer,shape,ΔE (kcal/mol)
1,H10-S1-C2-C3 151°; C3-C4-C5-C6 125°,0.00
2,H10-S1-C2-C3 -1°; C3-C4-C5-C6 35°,0.51
3,H10-S1-C2-C3 2°; C3-C4-C5-C6 160°,0.75

**CC(C)(C)CC[C@H](Cl)CCl**

conformer,shape,ΔE (kcal/mol)
1,C1-C2-C5-C6 62°; C2-C5-C6-C7 -176°; C5-C6-C7-Cl8 -66°; C6-C7-C9-Cl10 -67°,0.00
2,C1-C2-C5-C6 -179°; C2-C5-C6-C7 -176°; C5-C6-C7-Cl8 67°; C6-C7-C9-Cl10 -60°,0.22
3,C1-C2-C5-C6 179°; C2-C5-C6-C7 174°; C5-C6-C7-Cl8 -177°; C6-C7-C9-Cl10 53°,1.23
4,C1-C2-C5-C6 61°; C2-C5-C6-C7 -178°; C5-C6-C7-Cl8 -66°; C6-C7-C9-Cl10 57°,1.46
5,C1-C2-C5-C6 -63°; C2-C5-C6-C7 172°; C5-C6-C7-Cl8 -172°; C6-C7-C9-Cl10 -173°,2.15